Distorted molecules: calculated positions (Å), displacements from the relaxed shape (Å), forces (eV/Å, ±0.009) and work on the way back, half of force times distance (eV); atoms in the order of the SMILES, hydrogens last

**C(/C=C/[C@@H]1CO1)=C\Oc1ccccc1**

atom x y z dx dy dz Fx Fy Fz work
C1 0.717 -0.333 0.857 -0.094 -0.060 -0.060 8.658 -4.827 4.948 0.411
C2 2.066 -0.111 0.454 -0.086 -0.056 0.033 3.240 2.072 -0.882 0.212
C3 3.342 -0.470 0.996 0.099 0.195 0.090 -14.767 -0.132 4.266 0.552
C4 4.363 -0.579 0.330 -0.225 -0.137 -0.033 13.862 3.135 -8.299 1.637
C5 5.486 -1.572 0.456 -0.141 -0.100 0.006 3.056 5.125 -2.015 0.478
O6 5.688 -0.439 1.394 0.034 -0.092 0.070 -1.085 -1.246 -1.816 0.025
C7 -0.212 0.313 0.403 0.033 -0.051 0.003 -6.858 5.190 -5.376 0.254
O8 -1.416 0.169 0.940 0.073 -0.047 0.001 -4.491 0.900 0.602 0.185
C9 -2.630 0.522 0.192 -0.065 0.107 0.083 6.802 -2.386 -6.283 0.609
C10 -3.807 0.813 0.656 -0.061 -0.011 -0.064 5.589 0.899 8.724 0.455
C11 -4.844 1.141 0.066 0.039 0.129 0.118 -2.868 -1.399 -11.584 0.830
C12 -4.852 0.812 -1.337 -0.007 0.013 0.091 5.895 0.222 0.829 -0.019
C13 -3.592 0.530 -2.110 0.069 0.144 -0.086 -2.029 0.423 5.370 0.270
C14 -2.491 0.391 -1.292 0.023 0.209 -0.032 2.567 -1.364 1.304 0.134
H15 0.711 -0.943 1.758 0.052 0.021 0.021 -0.984 -0.128 -0.220 0.029
H16 2.130 0.668 -0.341 -0.136 0.022 0.060 0.196 -0.797 0.104 0.019
H17 3.281 -1.192 1.721 0.117 0.165 -0.016 -0.399 -1.451 2.470 0.163
H18 4.545 0.368 -0.513 -0.117 0.087 -0.070 -0.357 -3.173 1.945 0.185
H19 5.567 -2.467 0.931 0.181 -0.052 0.005 -0.945 -2.609 1.237 0.015
H20 6.366 -1.497 -0.376 -0.049 0.003 -0.084 -2.491 -0.274 1.522 0.003
H21 -0.182 0.981 -0.517 -0.015 -0.082 -0.092 0.336 -0.757 1.425 0.037
H22 -3.762 1.250 1.613 -0.010 0.262 -0.175 0.079 -0.609 2.113 0.265
H23 -5.731 1.253 0.407 0.069 -0.076 -0.015 -5.410 1.519 2.964 0.267
H24 -5.598 0.955 -1.945 0.134 0.004 0.080 -4.607 0.656 -2.652 0.413
H25 -3.508 0.207 -3.087 0.117 0.001 0.002 -0.404 -0.070 -1.942 0.026
H26 -1.454 -0.005 -1.764 0.150 0.167 -0.042 -2.585 1.082 1.244 0.130

Sum of the work: 7.583 eV. Energy above the relaxed shape: 7.918 eV

**O=C(C[SiH3])/N=C/Br**

atom x y z dx dy dz Fx Fy Fz work
O1 -1.242 -1.327 -0.927 -0.032 -0.053 -0.059 3.324 5.042 1.500 0.231
C2 -0.477 -0.277 -0.597 0.022 0.076 -0.048 -3.394 -5.752 -1.176 0.228
C3 -0.737 0.564 0.584 -0.019 0.041 -0.053 1.349 -0.795 0.275 0.036
Si4 0.176 -0.130 2.139 0.011 0.021 -0.026 -0.107 0.672 0.747 0.003
N5 0.737 -0.089 -1.258 0.016 -0.029 -0.019 0.199 0.160 0.189 0.003
C6 0.676 -0.070 -2.515 0.041 -0.064 -0.024 2.047 0.799 1.768 0.005
Br7 2.137 0.334 -3.564 -0.015 0.027 -0.007 0.670 -0.148 -0.330 0.006
H8 -0.333 1.543 0.421 -0.002 0.020 -0.024 0.034 0.673 0.010 -0.007
H9 -1.765 0.556 0.823 0.020 -0.012 -0.027 -1.137 0.163 0.108 0.014
H10 -0.096 0.806 3.335 0.012 0.041 0.048 0.119 -0.510 -0.948 0.032
H11 -0.315 -1.460 2.543 0.045 0.030 0.068 -0.072 0.014 -0.236 0.009
H12 1.640 -0.187 1.937 0.026 0.034 0.020 -0.171 0.031 -0.123 0.003
H13 -0.188 -0.056 -3.033 0.087 0.077 0.037 -2.861 -0.348 -1.783 0.171

Sum of the work: 0.735 eV. Energy above the relaxed shape: 0.812 eV

**C=C(C)/C=C/C(=C)C#CC**

atom x y z dx dy dz Fx Fy Fz work
C1 -3.169 0.739 0.633 -0.174 -0.076 -0.157 5.232 2.423 -1.645 0.418
C2 -1.913 1.247 0.219 -0.054 -0.098 -0.090 -1.781 0.940 0.630 0.026
C3 -1.726 2.870 -0.026 0.033 0.069 0.013 -8.225 -5.343 -8.413 0.375
C4 -0.759 0.327 0.080 -0.068 -0.167 -0.039 3.242 8.714 -2.253 0.794
C5 0.540 1.008 -0.341 0.047 0.094 0.017 -3.713 -6.821 1.648 0.394
C6 1.672 -0.061 -0.600 0.012 -0.115 -0.054 -3.515 4.910 0.758 0.324
C7 2.699 0.513 -1.132 -0.118 -0.039 -0.110 4.727 2.985 -0.692 0.299
C8 1.582 -1.337 -0.176 0.035 -0.001 0.035 -1.143 -12.242 1.975 -0.021
C9 1.501 -2.701 0.023 0.077 -0.198 -0.057 0.050 10.075 -0.059 0.994
C10 1.256 -4.032 0.620 -0.038 -0.118 0.196 6.865 0.135 -4.006 0.531
H11 -3.861 1.453 0.895 0.017 0.033 -0.046 -1.960 0.870 0.473 0.013
H12 -3.054 -0.216 0.980 0.004 0.020 -0.057 -0.856 -2.465 0.725 0.047
H13 -1.440 2.926 -1.225 0.065 -0.007 -0.134 -0.350 0.312 3.205 0.227
H14 -2.815 3.402 0.035 -0.112 0.095 -0.119 2.694 -1.341 0.059 0.218
H15 -1.111 3.233 0.569 -0.131 -0.055 0.021 5.679 3.407 5.073 0.412
H16 -0.877 -0.590 0.475 -0.076 -0.039 0.089 0.197 -3.293 0.729 -0.089
H17 0.640 2.050 -0.610 0.005 0.098 0.024 0.011 -0.247 -0.072 0.013
H18 3.611 -0.014 -1.312 -0.072 0.063 -0.149 0.337 -0.555 -0.339 0.004
H19 2.922 1.640 -1.067 0.025 0.040 0.205 -1.085 -1.733 -0.583 0.108
H20 0.274 -4.197 0.777 -0.038 -0.079 -0.069 -2.853 -0.758 1.449 -0.034
H21 1.501 -4.506 -0.460 0.079 0.032 -0.001 -0.598 -0.425 2.466 0.032
H22 2.209 -4.329 1.299 0.164 -0.127 0.142 -2.956 0.452 -1.127 0.351

Sum of the work: 5.437 eV. Energy above the relaxed shape: 5.849 eV